Computed positions (Å), relaxed molecules. Atoms in the order of the SMILES, hydrogens last

atom x y z
N1 -0.69 0.35 2.86
C2 0.08 -0.85 2.52
C3 1.54 -0.49 2.30
C4 1.57 0.13 0.90
C5 0.61 -0.74 0.08
C6 -0.02 -0.10 -1.12
C7 0.21 -0.58 -2.41
C8 -0.37 0.02 -3.52
C9 -1.19 1.12 -3.33
Cl10 -1.93 1.88 -4.70
C11 -1.44 1.63 -2.06
C12 -0.85 1.01 -0.96
C13 -0.41 -1.22 1.11
O14 -1.46 -1.76 0.88
H15 -0.41 0.69 3.77
H16 -1.67 0.12 2.91
H17 -0.07 -1.69 3.20
H18 2.14 -1.41 2.31
H19 1.92 0.17 3.07
H20 2.57 0.15 0.46
H21 1.19 1.15 0.94
H22 1.14 -1.65 -0.24
H23 0.85 -1.45 -2.55
H24 -0.19 -0.36 -4.51
H25 -2.09 2.48 -1.94
H26 -1.05 1.39 0.03

Bonds of each atom but hydrogen, with their lengths:
N1: C2 1.47, H15 1.01, H16 1.01
C2: N1 1.47, C3 1.52, C13 1.54, H17 1.09
C3: C2 1.52, C4 1.53, H18 1.10, H19 1.08
C4: C3 1.53, C5 1.53, H20 1.09, H21 1.09
C5: C4 1.53, C6 1.50, C13 1.53, H22 1.10
C6: C5 1.50, C7 1.40, C12 1.40
C7: C6 1.40, C8 1.39, H23 1.09
C8: C7 1.39, C9 1.39, H24 1.08
C9: C8 1.39, Cl10 1.73, C11 1.39
Cl10: C9 1.73
C11: C9 1.39, C12 1.39, H25 1.08
C12: C6 1.40, C11 1.39, H26 1.08
C13: C2 1.54, C5 1.53, O14 1.20
O14: C13 1.20

Double bond: C13=O14
Aromatic bonds: C6:C7, C6:C12, C7:C8, C8:C9, C9:C11, C11:C12

SMILES: N[C@@H]1CC[C@H](c2ccc(Cl)cc2)C1=O


atom x y z
N1 1.16 -2.41 -0.24
C2 1.45 -1.14 0.41
C3 1.65 -0.02 -0.61
O4 2.28 0.98 -0.33
N5 1.02 -0.23 -1.79
C6 0.91 0.82 -2.78
C7 -0.42 1.54 -2.71
C8 -1.20 1.63 -1.49
O9 -1.56 0.70 -2.53
C10 0.31 -0.71 1.31
C11 0.55 0.25 2.30
C12 -0.49 0.71 3.10
C13 -1.77 0.21 2.91
Cl14 -3.07 0.78 3.90
C15 -2.03 -0.75 1.93
C16 -0.98 -1.20 1.13
H17 1.98 -2.75 -0.73
H18 0.91 -3.11 0.45
H19 2.37 -1.15 1.00
H20 0.45 -1.05 -1.87
H21 1.03 0.39 -3.77
H22 1.72 1.53 -2.61
H23 -0.55 2.31 -3.46
H24 -0.84 1.17 -0.58
H25 -1.89 2.45 -1.36
H26 1.54 0.65 2.42
H27 -0.31 1.46 3.86
H28 -3.03 -1.12 1.80
H29 -1.18 -1.93 0.36

Bonds of each atom but hydrogen, with their lengths:
N1: C2 1.46, H17 1.01, H18 1.01
C2: N1 1.46, C3 1.53, C10 1.51, H19 1.09
C3: C2 1.53, O4 1.21, N5 1.35
O4: C3 1.21
N5: C3 1.35, C6 1.45, H20 1.00
C6: N5 1.45, C7 1.51, H21 1.09, H22 1.09
C7: C6 1.51, C8 1.45, O9 1.43, H23 1.08
C8: C7 1.45, O9 1.44, H24 1.08, H25 1.08
O9: C7 1.43, C8 1.44
C10: C2 1.51, C11 1.40, C16 1.39
C11: C10 1.40, C12 1.39, H26 1.07
C12: C11 1.39, C13 1.39, H27 1.08
C13: C12 1.39, Cl14 1.73, C15 1.40
Cl14: C13 1.73
C15: C13 1.40, C16 1.39, H28 1.07
C16: C10 1.39, C15 1.39, H29 1.08

Double bond: C3=O4
Aromatic bonds: C10:C11, C10:C16, C11:C12, C12:C13, C13:C15, C15:C16

SMILES: N[C@@H](C(=O)NC[C@@H]1CO1)c1ccc(Cl)cc1